Reaction enthalpies from bond strengths (computed, isolated molecules, 298.15 K, bond dissociation enthalpies in kJ/mol, ±2 kJ/mol)

COC1CC(O)OC1=O + hydrogen peroxide, OO → methyl hydroperoxide, COO + O=C1OC(O)CC1O; broken O-C in COC1CC(O)OC1=O 333.9, O-O in hydrogen peroxide, OO 209.5; formed O-O in methyl hydroperoxide, COO 184.3, C-O in O=C1OC(O)CC1O 375.0; ΔH 543.4 - 559.3 = -15.9 kJ/mol